## Conformers, calculated (gas phase, atoms numbered as in the SMILES, hydrogens last, ±0.4 kJ/mol)

### C=C(C)/C=C\C=N/C(F)(F)F

{"conformer": "1", "shape": "C1-C2-C4-C5 -46°; C4-C5-C6-N7 169°; C6-N7-C8-F9 -55°", "relative_energy_kj_per_mol": 0.0}
{"conformer": "2", "shape": "C1-C2-C4-C5 180°; C4-C5-C6-N7 -180°; C6-N7-C8-F9 -61°", "relative_energy_kj_per_mol": 1.4}

### C=C(C)/C=C/C=N/C1CC1

{"conformer": "1", "shape": "C1-C2-C4-C5 -180°; C4-C5-C6-N7 -180°; C6-N7-C8-C9 147°", "relative_energy_kj_per_mol": 0.0}
{"conformer": "2", "shape": "C1-C2-C4-C5 -180°; C4-C5-C6-N7 0°; C6-N7-C8-C9 -146°", "relative_energy_kj_per_mol": 11.1}
{"conformer": "3", "shape": "C1-C2-C4-C5 31°; C4-C5-C6-N7 180°; C6-N7-C8-C9 146°", "relative_energy_kj_per_mol": 13.6}
{"conformer": "4", "shape": "C1-C2-C4-C5 -180°; C4-C5-C6-N7 0°; C6-N7-C8-C9 -35°", "relative_energy_kj_per_mol": 25.8}
{"conformer": "5", "shape": "C1-C2-C4-C5 34°; C4-C5-C6-N7 2°; C6-N7-C8-C9 -37°", "relative_energy_kj_per_mol": 39.2}